Reaction enthalpies from bond strengths, calculated (gas phase, 298.15 K, bond dissociation enthalpies in kJ/mol, machine-learned potential, ±2 kJ/mol)

CC(=O)OCC1CO1 + bromine (BrBr) → CC(=O)OBr + BrCC1CO1
Broken: O-C in CC(=O)OCC1CO1 358.1, Br-Br in bromine (BrBr) 192.5
Formed: O-Br in CC(=O)OBr 177.8, C-Br in BrCC1CO1 284.8
ΔH = 550.6 - 462.6 = 88.0 kJ/mol

CCc1cnnn1C + hydrogen sulfide (S) → methanethiol (CS) + CCc1cnn[nH]1
Broken: C-N in CCc1cnnn1C 382.6, S-H in hydrogen sulfide (S) 380.5
Formed: C-S in methanethiol (CS) 311.1, N-H in CCc1cnn[nH]1 436.4
ΔH = 763.1 - 747.5 = 15.6 kJ/mol

C#CCN(C)C(=O)CF + chlorine (ClCl) → C#CCN(CCl)C(=O)CF + hydrogen chloride (Cl)
Broken: C-H in C#CCN(C)C(=O)CF 395.0, Cl-Cl in chlorine (ClCl) 242.0
Formed: C-Cl in C#CCN(CCl)C(=O)CF 333.1, H-Cl in hydrogen chloride (Cl) 431.1
ΔH = 637.0 - 764.2 = -127.2 kJ/mol